**Tautomeric equilibria (calculated, gas phase, 298.15 K, ±0.5 kcal/mol)**

tautomer A	tautomer B	ΔH (A to B) (kcal/mol)	ΔG (A to B) (kcal/mol)	B at equilibrium (%)
O=C(OO)C1CCCC1	OOC(O)=C1CCCC1	25.4	24.3	<1
CC(=O)c1cccc(Cc2ccc(C#N)cc2)c1	C=C(O)c1cccc(Cc2ccc(C#N)cc2)c1	12.3	12.6	<1
COC(=O)C(C)C(=O)O	COC(=O)C(C)=C(O)O	7.3	7.7	<1
COC(=O)C(C)C(=O)O	COC(O)=C(C)C(=O)O	8.4	8.5	<1
COc1cc(C(=O)O)[nH]n1	COC1=CC(=C(O)O)N=N1	32.4	32.5	<1
COc1cc(C(=O)O)[nH]n1	COc1cc(C(=O)O)n[nH]1	2.8	2.9	<1
COc1cc(C(=O)O)[nH]n1	COC1=CC(C(=O)O)N=N1	31.7	31.7	<1
C#Cc1cc(C(C)=O)on1	C#Cc1cc(C(=C)O)on1	10.2	10.7	<1
O=C(C=CC(O)c1ccncc1)C(F)F	OC(C=CC(O)c1ccncc1)=C(F)F	12.5	12.9	<1